**Computed bond lengths and angles (isolated molecules, atoms numbered as in the SMILES, hydrogens last)**

**C=C[C@@H]1Cc2ccccc2C[C@]1(OC)C(F)(F)F**

bond	length (Å)
C1=C2	1.333
C2-C3	1.506
C3-C4	1.528
C4-C5	1.508
C5:C6	1.397
C6:C7	1.387
C7:C8	1.392
C8:C9	1.387
C9:C10	1.397
C10-C11	1.507
C11-C12	1.522
C12-O13	1.417
O13-C14	1.421
C12-C15	1.537
C15-F16	1.333
C15-F17	1.340
C15-F18	1.340
C12-C3	1.547
C10:C5	1.396
C1-H19	1.080
C1-H20	1.081
C2-H21	1.083
C3-H22	1.092
C4-H23	1.091
C4-H24	1.090
C6-H25	1.083
C7-H26	1.081
C8-H27	1.081
C9-H28	1.083
C11-H29	1.091
C11-H30	1.090
C14-H31	1.091
C14-H32	1.089
C14-H33	1.086

angle	value (degrees)
C1-C2-C3	125.7
C2-C3-C4	113.9
C2-C3-C12	113.4
C4-C3-C12	107.7
C3-C4-C5	114.4
C4-C5-C6	119.5
C4-C5-C10	121.5
C6-C5-C10	119.0
C5-C6-C7	121.3
C6-C7-C8	119.6
C7-C8-C9	119.5
C8-C9-C10	121.1
C9-C10-C11	119.3
C9-C10-C5	119.5

**C=C[C@@H]1Cc2ncnnc21**

bond	length (Å)
C1=C2	1.331
C2-C3	1.493
C3-C4	1.594
C4-C5	1.511
C5:N6	1.308
N6:C7	1.362
C7:N8	1.329
N8:N9	1.359
N9:C10	1.308
C10-C3	1.519
C10:C5	1.393
C1-H11	1.080
C1-H12	1.082
C2-H13	1.084
C3-H14	1.091
C4-H15	1.087
C4-H16	1.088
C7-H17	1.081

angle	value (degrees)
C1-C2-C3	124.3
C2-C3-C4	115.6
C2-C3-C10	117.6
C4-C3-C10	86.0
C3-C4-C5	86.4
C4-C5-N6	141.9
C4-C5-C10	93.9
N6-C5-C10	124.2
C5-N6-C7	108.9
N6-C7-N8	129.2
C7-N8-N9	120.0
N8-N9-C10	113.0
N9-C10-C3	141.6
N9-C10-C5	124.7

**C=C[C@@H]1Cc2ncoc2[C@@H](C(F)F)O1**

bond	length (Å)
C1=C2	1.330
C2-C3	1.494
C3-C4	1.534
C4-C5	1.484
C5:N6	1.392
N6:C7	1.290
C7:O8	1.357
O8:C9	1.363
C9-C10	1.484
C10-C11	1.523
C11-F12	1.355
C11-F13	1.356
C10-O14	1.415
O14-C3	1.435
C9:C5	1.343
C1-H15	1.079
C1-H16	1.080
C2-H17	1.084
C3-H18	1.094
C4-H19	1.090
C4-H20	1.091
C7-H21	1.075
C10-H22	1.092
C11-H23	1.089

angle	value (degrees)
C1-C2-C3	125.4
C2-C3-C4	111.5
C2-C3-O14	108.1
C4-C3-O14	111.4
C3-C4-C5	106.9
C4-C5-N6	129.0
C4-C5-C9	122.1
N6-C5-C9	108.9
C5-N6-C7	103.6
N6-C7-O8	115.5
C7-O8-C9	103.1
O8-C9-C10	125.1
O8-C9-C5	109.0
C10-C9-C5	125.8

**C=C[C@@H]1Cc2ncoc2[C@H](C(F)F)O1**

bond	length (Å)
C1=C2	1.330
C2-C3	1.494
C3-C4	1.535
C4-C5	1.485
C5:N6	1.392
N6:C7	1.290
C7:O8	1.357
O8:C9	1.364
C9-C10	1.488
C10-C11	1.516
C11-F12	1.354
C11-F13	1.351
C10-O14	1.413
O14-C3	1.426
C9:C5	1.346
C1-H15	1.080
C1-H16	1.079
C2-H17	1.084
C3-H18	1.098
C4-H19	1.090
C4-H20	1.091
C7-H21	1.075
C10-H22	1.097
C11-H23	1.089

angle	value (degrees)
C1-C2-C3	125.0
C2-C3-C4	111.8
C2-C3-O14	108.7
C4-C3-O14	110.7
C3-C4-C5	106.5
C4-C5-N6	128.7
C4-C5-C9	122.2
N6-C5-C9	109.0
C5-N6-C7	103.6
N6-C7-O8	115.5
C7-O8-C9	103.2
O8-C9-C10	125.8
O8-C9-C5	108.9
C10-C9-C5	125.3

**C=C[C@@H]1[N@](CN)[C@@]1(C)C(N)=O**

bond	length (Å)
C1=C2	1.332
C2-C3	1.487
C3-N4	1.469
N4-C5	1.466
C5-N6	1.440
N4-C7	1.473
C7-C8	1.506
C7-C9	1.513
C9-N10	1.352
C9=O11	1.218
C7-C3	1.499
C1-H12	1.082
C1-H13	1.080
C2-H14	1.085
C3-H15	1.086
C5-H16	1.091
C5-H17	1.090
N6-H18	1.011
N6-H19	1.011
C8-H20	1.087
C8-H21	1.091
C8-H22	1.085
N10-H23	1.005
N10-H24	1.002

angle	value (degrees)
C1-C2-C3	123.7
C2-C3-N4	122.0
C2-C3-C7	122.7
N4-C3-C7	59.5
C3-N4-C5	117.5
C3-N4-C7	61.2
C5-N4-C7	117.8
N4-C5-N6	113.1
N4-C7-C8	122.7
N4-C7-C9	113.8
N4-C7-C3	59.2
C8-C7-C9	113.0
C8-C7-C3	122.3
C9-C7-C3	115.7